**Computed isomers (isolated molecules, 298.15 K)**

**C16H16ClF3N2O2 (±1.4 kJ/mol)**

isomer: enthalpy above the lowest of these (kJ/mol)
FC(F)(F)O[C@@]12CNC[C@@H]1[C@@]1(/C=C/c3ccncc3Cl)OCC[C@H]12: 0
FC(F)(F)O[C@@]12CNC[C@@H]1[C@]1(/C=C\c3ccncc3Cl)OCC[C@@H]12: 25
FC(F)(F)O[C@@]12CNC[C@@H]1[C@@]1(/C=C/c3ccncc3Cl)OCC[C@@H]12: 152

**C12H14OS (±1 kJ/mol)**

C=CC(C=C)OC/C=C/c1cccs1: 0
C=CC(C=C)OC/C=C\c1cccs1: 8

**C11H14F3N5O3S2 (±4 kJ/mol)**

C[C@@H](CN)c1nc(NCS(=O)(=O)Nc2ncco2)c(C(F)(F)F)s1: 0
CN[C@@]1(C(N)=O)CS[C@](N)(C(F)F)[C@@]1(F)S(=O)(=O)c1ccncn1: 65

**C4H7FS (±1.2 kJ/mol)**

C=CC[C@@H](F)S: 0
C=CCSCF: 14

**C13H23NO3S2 (±1.2 kJ/mol)**

CS[C@@H]1CCC[C@@H](/C=C/S(C)(=O)=O)[C@@H]1[C@@H](N)C(C)=O: 0
CS[C@@H]1CCC[C@@H](/C=C/S(C)(=O)=O)[C@H]1[C@H](N)C(C)=O: 2
CS[C@@H]1CCC[C@@H](/C=C\S(C)(=O)=O)[C@@H]1[C@@H](N)C(C)=O: 10
CS[C@@H]1CCC[C@@H](/C=C\S(C)(=O)=O)[C@H]1[C@@H](N)C(C)=O: 17

**C12H14O (±2 kJ/mol)**

CCCC(=C=O)c1ccc(C)cc1: 0
O=C(CC1CCC1)c1ccccc1: 11
C=C(/C=C/c1ccc(C)cc1)OC: 47
C=C(/C=C/C)c1ccc(OC)cc1: 67
C=C(C)CO/C=C\c1ccccc1: 72
C=COCC(=C)c1ccc(C)cc1: 76
C=C(CO/C=C\C)c1ccccc1: 82
C=COCC(=C)Cc1ccccc1: 83
C=C(/C=C/COC)c1ccccc1: 91
CC(C)C#CCOc1ccccc1: 137
COCCC#CCc1ccccc1: 155
COCC#CCCc1ccccc1: 156